Tautomeric equilibria (calculated, gas phase, 298.15 K, ±1.9 kJ/mol)

| tautomer A | tautomer B | ΔH (A to B) (kJ/mol) | ΔG (A to B) (kJ/mol) |
| --- | --- | --- | --- |
| OCCC1=C(S)CCC1 | OCCC1CCC=C1S | 15 | 17 |
| OCCC1CCCC1=S | OCCC1CCC=C1S | 10 | 8 |
| CC(C)=C1N=CC=C(C(C)(C)C)N1 | CC(C)c1nccc(C(C)(C)C)n1 | -98 | -94 |
| CC(C)=C1N=C(C(C)(C)C)C=CN1 | CC(C)c1nccc(C(C)(C)C)n1 | -95 | -90 |
| CC(=NO)C(C)C | CC(C)C(C)N=O | 74 | 73 |
| FC(F)(F)Oc1cn[nH]n1 | FC(F)(F)Oc1cnn[nH]1 | 27 | 27 |
| FC(F)(F)Oc1c[nH]nn1 | FC(F)(F)Oc1cnn[nH]1 | 12 | 11 |